Reaction enthalpies from bond strengths, calculated (isolated molecules, 298.15 K, bond dissociation enthalpies in kJ/mol, from a machine-learned potential, ±1.8 kJ/mol)

[C-]#[N+]CBr + C (methane) → CBr (bromomethane) + [C-]#[N+]C (methyl isocyanide): ΔH -7.1 kJ/mol
  broken: Br-C in [C-]#[N+]CBr 249.2, C-H in C (methane) 438.0
  formed: Br-C in CBr (bromomethane) 293.5, C-H in [C-]#[N+]C (methyl isocyanide) 400.8

NCCC(N)=O + ClCl (chlorine) → NCCC(=O)Cl + NCl: ΔH 48.8 kJ/mol
  broken: C-N in NCCC(N)=O 418.1, Cl-Cl in ClCl (chlorine) 242.0
  formed: C-Cl in NCCC(=O)Cl 354.9, N-Cl in NCl 256.4